Geometry of CSC/C=C\C(=O)CS(C)(=O)=O, C7H12O3S2 (calculated, gas phase, Å, at the energy minimum)

Rotational constants (GHz): 1.977, 0.299, 0.290

24
C7H12O3S2
S -1.460 -1.846 1.835
H -1.500 -0.672 -1.450
C 1.797 0.330 -2.023
H -2.489 -0.183 0.621
H -0.106 2.573 -1.594
C -0.348 0.068 0.237
H 2.140 0.379 -0.997
H -1.546 0.507 1.974
C 0.405 -0.181 -2.146
O -1.190 -2.746 0.753
C -0.528 -0.280 -1.183
O -2.627 -2.022 2.647
C 0.926 2.919 -1.608
C -0.048 -1.795 2.889
H -0.247 -1.116 3.713
H 0.078 -2.812 3.252
H 1.353 2.851 -0.611
H 0.819 -1.478 2.317
H 2.472 -0.291 -2.611
S 1.908 1.975 -2.785
C -1.536 -0.199 1.147
H 0.948 3.952 -1.947
H 0.109 -0.467 -3.149
O 0.668 0.534 0.722